## Enthalpies of homolysis (computed, gas phase, 298.15 K, ±2 kJ/mol)

### CN(CBr)C(=O)CC(C)(C)C

{"bond": "C-N", "radicals_formed": "[CH3] (methyl radical) + CC(C)(C)CC(=O)[N]CBr", "enthalpy_of_homolysis_kj_per_mol": 387}
{"bond": "C-N", "radicals_formed": "C[N]C(=O)CC(C)(C)C + [CH2]Br", "enthalpy_of_homolysis_kj_per_mol": 382}
{"bond": "C-Br", "radicals_formed": "[CH2]N(C)C(=O)CC(C)(C)C + [Br] (bromine atom)", "enthalpy_of_homolysis_kj_per_mol": 271}
{"bond": "C-N", "radicals_formed": "C[N]CBr + CC(C)(C)C[C]=O", "enthalpy_of_homolysis_kj_per_mol": 382}
{"bond": "C-C", "radicals_formed": "CN([C]=O)CBr + [CH2]C(C)(C)C", "enthalpy_of_homolysis_kj_per_mol": 365}
{"bond": "C-C", "radicals_formed": "[CH2]C(=O)N(C)CBr + C[C](C)C (tert-butyl radical)", "enthalpy_of_homolysis_kj_per_mol": 348}
{"bond": "C-C", "radicals_formed": "C[C](C)CC(=O)N(C)CBr + [CH3] (methyl radical)", "enthalpy_of_homolysis_kj_per_mol": 360}
{"bond": "C-H", "radicals_formed": "[CH2]N(CBr)C(=O)CC(C)(C)C + [H] (hydrogen atom)", "enthalpy_of_homolysis_kj_per_mol": 397}
{"bond": "C-H", "radicals_formed": "CN([CH]Br)C(=O)CC(C)(C)C + [H] (hydrogen atom)", "enthalpy_of_homolysis_kj_per_mol": 404}
{"bond": "C-H", "radicals_formed": "CN(CBr)C(=O)[CH]C(C)(C)C + [H] (hydrogen atom)", "enthalpy_of_homolysis_kj_per_mol": 397}
{"bond": "C-H", "radicals_formed": "[CH2]C(C)(C)CC(=O)N(C)CBr + [H] (hydrogen atom)", "enthalpy_of_homolysis_kj_per_mol": 428}

### O=C(O)c1ncccc1F

{"bond": "C-O", "radicals_formed": "O=[C]c1ncccc1F + [OH] (hydroxyl radical)", "enthalpy_of_homolysis_kj_per_mol": 464}
{"bond": "C-C", "radicals_formed": "O=[C]O + Fc1[c]nccc1", "enthalpy_of_homolysis_kj_per_mol": 413}
{"bond": "C-F", "radicals_formed": "O=C(O)c1[c]cccn1 + [F] (fluorine atom)", "enthalpy_of_homolysis_kj_per_mol": 516}
{"bond": "O-H", "radicals_formed": "[O]C(=O)c1ncccc1F + [H] (hydrogen atom)", "enthalpy_of_homolysis_kj_per_mol": 468}
{"bond": "C-H", "radicals_formed": "O=C(O)c1n[c]ccc1F + [H] (hydrogen atom)", "enthalpy_of_homolysis_kj_per_mol": 460}
{"bond": "C-H", "radicals_formed": "O=C(O)c1nc[c]cc1F + [H] (hydrogen atom)", "enthalpy_of_homolysis_kj_per_mol": 478}
{"bond": "C-H", "radicals_formed": "O=C(O)c1ncc[c]c1F + [H] (hydrogen atom)", "enthalpy_of_homolysis_kj_per_mol": 483}